## Proton affinities, calculated (gas phase, 298.15 K, machine-learned potential, ±0.6 kcal/mol)

### CCC(CO)OP(=O)(O)O

ion formed	atom	proton affinity (kcal/mol)
CCC(CO)OP(O)(O)=[OH+]	O	213.6
CCC(CO)[OH+]P(=O)(O)O	O	184.4

### CN(C)C(=O)C(=O)CCl

ion formed	atom	proton affinity (kcal/mol)
CN(C)C(=[OH+])C(=O)CCl	O	207.3
CN(C)C(=O)C(=[OH+])CCl	O	190.7

### COCOCc1ccc([N+](=O)[O-])cc1

ion formed	atom	proton affinity (kcal/mol)
C[OH+]COCc1ccc([N+](=O)[O-])cc1	O	192.5
COC[OH+]Cc1ccc([N+](=O)[O-])cc1	O	190.3

### O=C(C[N+](=O)[O-])N=Cc1ccc([N+](=O)[O-])cc1

ion formed	atom	proton affinity (kcal/mol)
O=C(C[N+](=O)[O-])[NH+]=Cc1ccc([N+](=O)[O-])cc1	N	206.6
O=[N+]([O-])CC(=[OH+])N=Cc1ccc([N+](=O)[O-])cc1	O	196.2

### CC(=O)NC1CC(C)CO1

ion formed	atom	proton affinity (kcal/mol)
CC(=[OH+])NC1CC(C)CO1	O	221.7

### C#CCNC(=O)C(N)OC(C)=O

ion formed	atom	proton affinity (kcal/mol)
C#CCNC(=[OH+])C(N)OC(C)=O	O	218.1
C#CCNC(=O)C([NH3+])OC(C)=O	N	216.8

### CC(=O)CNC(=O)c1cccc(O)c1

ion formed	atom	proton affinity (kcal/mol)
CC(=O)CNC(=[OH+])c1cccc(O)c1	O	218.7
CC(=O)CNC(=O)c1cccc([OH2+])c1	O	179.2

### C=CCC1C(=O)NC1c1ccco1

ion formed	atom	proton affinity (kcal/mol)
C=CCC1C(=[OH+])NC1c1ccco1	O	214.2

### C=CC(OC(=O)CN(C)C)C1CO1

ion formed	atom	proton affinity (kcal/mol)
C=CC(OC(=O)C[NH+](C)C)C1CO1	N	233.5

### O=C(Nc1cc2ncccc2cn1)c1cccs1

ion formed	atom	proton affinity (kcal/mol)
O=C(Nc1cc2ncccc2c[nH+]1)c1cccs1	N	231.3
O=C(Nc1cc2[nH+]cccc2cn1)c1cccs1	N	229.1
[OH+]=C(Nc1cc2ncccc2cn1)c1cccs1	O	227.4

### CC(=S)OCCF

ion formed	atom	proton affinity (kcal/mol)
CC(=[SH+])OCCF	S	202.4
CC(=S)[OH+]CCF	O	176.2

### NC(=O)c1cccc(C(=O)OCCl)c1

ion formed	atom	proton affinity (kcal/mol)
NC(=[OH+])c1cccc(C(=O)OCCl)c1	O	209.7
NC(=O)c1cccc(C(=[OH+])OCCl)c1	O	196.6